## Bond dissociation enthalpies of N#Cc1cccc(S(=O)(=O)NCS)c1 (calculated, gas phase, 298.15 K, from a machine-learned potential, ±2 kJ/mol)

bond,radicals formed,bond dissociation enthalpy (kJ/mol)
C-C,[C]#N + O=S(=O)(NCS)c1c[c]ccc1,549
C-S,N#Cc1c[c]ccc1 + O=[S](=O)NCS,351
N-S,N#Cc1cccc([S](=O)=O)c1 + [NH]CS,306
C-N,N#Cc1cccc(S([NH])(=O)=O)c1 + [CH2]S,346
C-S,[CH2]NS(=O)(=O)c1cccc(C#N)c1 + [SH],289
C-H,N#Cc1[c]ccc(S(=O)(=O)NCS)c1 + [H],481
C-H,N#Cc1c[c]cc(S(=O)(=O)NCS)c1 + [H],477
C-H,N#Cc1cc[c]c(S(=O)(=O)NCS)c1 + [H],480
N-H,N#Cc1cccc(S(=O)(=O)[N]CS)c1 + [H],430
C-H,N#Cc1cccc(S(=O)(=O)N[CH]S)c1 + [H],385
S-H,N#Cc1cccc(S(=O)(=O)NC[S])c1 + [H],368
C-H,N#Cc1[c]c(S(=O)(=O)NCS)ccc1 + [H],486